**Geometry, calculated (isolated molecules, Å, at the energy minimum)**

35
C12H12BCl2N3O4S
C -2.8697 2.5493 1.2620
H 3.2363 1.1615 -0.0236
C -2.1408 1.7707 0.4080
O -0.8184 -1.2949 -2.5931
B 2.1910 0.1495 -2.1964
N -1.5052 -1.8962 0.1375
Cl -2.2223 -3.9242 1.5793
H 2.7535 1.0182 1.6731
O 3.4254 -0.4146 -2.3025
C -2.2384 -2.2434 1.2167
Cl 1.3896 2.5186 0.4951
H -4.1884 2.5498 2.9767
C -3.6019 1.9363 2.3035
C -2.1491 0.3673 0.6142
O -0.6626 1.0961 -1.9675
C 1.5856 -2.0308 -0.8262
H 2.1556 -2.5319 -1.6011
C 2.3631 -1.5409 0.4117
S -0.4751 -0.2967 -1.6325
N -3.6305 0.6441 2.5345
C -2.9047 -0.1440 1.7054
O 1.9039 1.2591 -2.9049
C -1.4719 -0.6192 -0.1495
C 1.2089 -0.5522 -1.1338
H 1.0030 1.5733 -2.7487
H 3.4191 -1.4011 0.1891
H 0.7180 -0.2304 0.9923
H 2.2523 -2.1130 1.3289
H 3.9742 0.0693 -2.9253
N -2.9356 -1.4701 1.9933
H -2.8940 3.6231 1.1508
C 1.5973 -0.1999 0.3477
H -1.5709 2.1941 -0.4007
H 0.7128 -2.6209 -0.5633
C 2.3898 1.0441 0.6490

Structure: O=S(=O)(c1nc(Cl)nc2ncccc12)[C@]1(B(O)O)CC[C@H]1CCl